Computed heats of reaction (isolated molecules, 298.15 K, from a machine-learned potential, ±0.8 kcal/mol)

{"reaction": "CCc1ccc(Cc2ccccc2)cc1 + ClCl = CC(Cl)c1ccc(Cc2ccccc2)cc1 + Cl", "heat_of_reaction_kcal_per_mol": -30.3}
{"reaction": "CCc1ccc(N(C)C)cc1 + C = CC + Cc1ccc(N(C)C)cc1", "heat_of_reaction_kcal_per_mol": 2.7}